Relaxed molecules: computed positions (Å); atoms in no particular order

20
C9H6ClF3O
C -0.422 2.005 0.676
C -0.361 0.672 0.264
C -1.346 1.351 2.784
F 2.852 -2.283 -2.149
F 1.014 -3.241 -2.691
C 0.645 -0.834 -1.417
C -1.310 0.016 2.397
O 1.112 -1.017 -2.710
C 1.775 -2.170 -2.926
Cl -1.959 1.766 4.347
C -0.910 2.352 1.929
H -1.670 -0.748 3.070
H 0.249 1.167 -1.779
H 0.676 -1.705 -0.781
H -0.953 3.384 2.241
F 2.157 -2.190 -4.185
C -0.827 -0.314 1.141
H -0.078 2.783 0.007
H -0.831 -1.352 0.838
C 0.189 0.362 -1.058

SMILES: FC(F)(F)O/C=C/c1ccc(Cl)cc1

28
C11H10N2O5
C 0.684 0.756 1.601
C -1.651 -1.945 -1.237
H 0.897 2.217 3.175
H 1.839 1.133 -1.562
C -3.546 -3.265 -1.543
H -4.574 -3.253 -1.204
H -1.227 0.132 -1.286
C -1.078 -0.704 -0.600
H -1.610 -0.484 0.323
O -2.931 -2.114 -0.937
H 0.673 -1.813 -1.972
C 1.757 2.865 1.327
C 1.626 1.377 -0.534
H 0.178 0.034 2.227
O 1.129 -1.073 -1.542
C 1.086 1.966 2.144
C 0.435 -0.833 -0.348
O 2.791 4.917 1.160
H 2.573 3.318 -0.592
H -3.492 -3.188 -2.625
O 1.902 4.377 3.061
C 0.653 -1.949 0.611
N 0.774 -2.818 1.365
C 2.039 2.592 0.000
O -1.022 -2.691 -1.956
N 2.183 4.152 1.893
H -3.039 -4.168 -1.218
C 0.946 0.462 0.264

SMILES: COC(=O)C[C@](O)(C#N)c1ccc([N+](=O)[O-])cc1

28
C8H15N3O2
H 1.174 1.187 0.122
H 0.052 0.392 -2.566
H 1.537 -0.327 -0.691
H -1.209 0.634 0.194
H -0.042 0.975 2.488
H 1.367 -2.487 2.277
C 1.108 -0.526 1.413
C -0.539 0.132 -0.511
C 2.468 -0.046 1.921
H -0.945 -0.505 2.129
C 0.031 -0.112 2.413
C -1.963 0.981 -2.403
N -4.167 2.067 -4.495
H 3.256 -0.280 1.203
O -0.966 -1.206 -0.701
O -2.920 0.350 -2.016
C 0.874 0.137 0.045
H 2.719 -0.533 2.865
H 0.271 -0.501 3.404
C 1.145 -2.050 1.302
H 2.468 1.033 2.086
H -0.191 1.909 -1.718
N -2.026 1.897 -3.486
C -0.579 0.895 -1.830
H 1.926 -2.365 0.608
H -1.875 -1.155 -1.017
H 0.198 -2.444 0.946
N -3.174 1.950 -3.985

SMILES: CC(C)(C)C[C@H](O)CC(=O)N=[N+]=[N-]

10
C5H3NO
O 1.482 1.413 0.609
C -0.283 0.858 -0.605
H -1.106 0.877 -1.293
C -0.941 -2.612 0.357
H -1.383 -3.576 0.410
C 0.146 -0.224 0.217
N 1.195 0.100 0.942
C 0.596 1.837 -0.305
C -0.426 -1.524 0.309
H 0.720 2.851 -0.641

SMILES: C#Cc1ccon1

24
C12H10OS
C -0.830 -0.393 -2.727
H 1.090 0.233 -1.811
H -0.863 0.267 -3.579
C 0.227 -0.415 -1.778
C -1.806 -1.302 -2.439
H 0.213 -3.619 0.673
C 1.934 -0.641 0.735
H -1.252 0.058 1.103
C -0.633 3.263 1.233
O 0.615 2.744 1.148
C 0.901 -2.838 0.967
C 0.933 -1.653 0.336
H 1.568 -3.040 1.792
C 1.729 0.659 1.015
H -2.631 2.406 1.290
S -1.446 -2.188 -1.019
C -1.565 2.278 1.228
H -2.716 -1.496 -2.981
H 2.594 1.260 1.272
H -0.693 4.335 1.292
C 0.480 1.381 1.075
C -0.843 1.052 1.128
C 0.045 -1.348 -0.790
H 2.948 -1.007 0.836

SMILES: C=C(/C=C\c1ccco1)c1cccs1

20
C5H12NOP
H 0.499 -2.514 -1.281
H -1.304 -0.452 2.503
H -0.653 -2.083 2.611
H 1.208 0.720 0.341
O 1.039 2.183 -1.919
H 0.577 -3.299 0.297
H -0.558 2.918 -0.828
H -1.731 -0.376 -1.980
C 0.530 -2.335 -0.209
C -0.583 -1.142 2.066
C -0.657 0.151 -0.504
H 0.423 -0.741 2.190
H -0.186 1.434 1.125
N -1.128 0.386 -1.671
H 1.055 3.134 -0.143
H 1.425 -1.763 0.033
H 0.408 1.638 -2.405
C 0.413 2.439 -0.681
C 0.232 1.176 0.148
P -1.012 -1.472 0.312

SMILES: CP(C)C(=N)CCO

25
C9H13BO2
H -1.768 -2.327 0.051
C -0.443 -0.227 0.868
C 0.831 1.914 0.678
H -2.536 -4.490 2.711
C 0.879 1.990 -0.767
B 1.513 3.040 -2.992
O 2.142 4.102 -3.585
H -2.724 -2.412 1.529
H 0.291 0.999 2.480
H 1.937 3.792 -0.875
C -1.529 -4.586 2.325
C 0.248 0.931 1.398
H 0.415 1.194 -1.336
C -0.994 -1.167 1.650
H -0.914 -1.070 2.729
H 2.147 4.090 -4.542
H 0.980 2.094 -4.645
H -0.975 -5.473 2.596
H 0.015 -3.765 1.177
C -0.998 -3.647 1.544
C 1.472 2.993 -1.445
H -0.521 -0.335 -0.208
C -1.704 -2.385 1.140
H 1.311 2.724 1.213
O 0.924 2.019 -3.692

SMILES: C=CC/C=C/C=C\C=C\B(O)O

26
C11H13NO
H -4.402 -0.938 -0.725
H -2.799 2.616 0.547
C -1.333 1.213 -0.147
C -3.516 -0.338 -0.565
H 1.175 -2.079 0.434
C 0.949 -0.257 1.475
H 2.824 -1.309 -1.213
H 0.129 -1.465 -1.639
H -0.503 1.873 0.058
H 3.060 -0.098 2.084
H -2.173 -1.840 -1.297
C 1.365 0.310 -1.500
C 1.182 -1.014 0.200
N -3.717 0.882 -0.061
H 1.271 1.324 -1.118
C -2.627 1.629 0.137
C 0.233 -0.603 -0.977
H 3.139 0.068 -0.136
H 1.512 0.339 -2.577
O 1.397 1.104 1.526
C -1.128 -0.062 -0.676
H 1.849 0.253 3.421
C 2.366 -0.498 -0.651
C -2.262 -0.843 -0.884
C 2.039 0.136 2.362
H -0.030 -0.398 1.923

SMILES: c1cc([C@H]2CC[C@H]2[C@H]2CO2)ccn1